Computed isomers of C10H21NO2 (gas phase, 298.15 K, ±1 kJ/mol)

| isomer | relative enthalpy (kJ/mol) |
| --- | --- |
| CCO[C@@H](O)[C@H]1CCCCNCC1 | 8 |
| CCO[C@@H](O)[C@@H]1CCCCNCC1 | 0 |